**Calculated enthalpies of isomers (isolated molecules, 298.15 K)**

C9H13N3 (±0.2 kcal/mol)

| isomer | enthalpy above the lowest of these (kcal/mol) |
| --- | --- |
| CN(/C=C\N)Cc1ccncc1 | 0.0 |
| CN(/C=C/N)Cc1ccncc1 | 2.3 |

C6H7F3N4O2 (±0.7 kcal/mol)

| isomer | enthalpy above the lowest of these (kcal/mol) |
| --- | --- |
| C[C@@H](OC(F)(F)F)c1cnnnc1NO | 40.9 |
| NCCC(=O)Nc1onnc1C(F)(F)F | 0.0 |
| CN[C@@H](O)c1cnnnc1OC(F)(F)F | 17.5 |

C6H14N2O3S2 (±0.6 kcal/mol)

| isomer | enthalpy above the lowest of these (kcal/mol) |
| --- | --- |
| CCN1COCC[C@@]1(S)S(N)(=O)=O | 0.0 |
| C[C@@H]1OC[C@](N(C)C)(S(N)(=O)=O)S1 | 1.6 |

C13H14N2O3S3 (±0.9 kcal/mol)

| isomer | enthalpy above the lowest of these (kcal/mol) |
| --- | --- |
| CO[C@@H](c1cc(/C=C/S)sn1)c1ccccc1S(N)(=O)=O | 20.0 |
| O=C[C@@H]1C[C@@H](S(=O)(=O)Nc2cc3ccccc3[nH]2)SCS1 | 0.0 |
| CS(=O)(=O)c1ccc(C(=O)[C@@H]2NCCCS2)c2sncc12 | 3.8 |

C4H4ClN3O3 (±0.5 kcal/mol)

| isomer | enthalpy above the lowest of these (kcal/mol) |
| --- | --- |
| O=C(CCl)n1nc(O)nc1O | 0.0 |
| OC/C(O)=C(\Cl)c1nnno1 | 61.9 |
| NN(C(=O)O)c1nocc1Cl | 47.9 |

C11H15NO2S (±0.2 kcal/mol)

| isomer | enthalpy above the lowest of these (kcal/mol) |
| --- | --- |
| C/N=C(/Cc1ccc(OC)cc1)[S@@](C)=O | 0.3 |
| C/N=C(\Cc1ccc(OC)cc1)[S@@](C)=O | 0.0 |

C7H8N2O2 (±0.2 kcal/mol)

| isomer | enthalpy above the lowest of these (kcal/mol) |
| --- | --- |
| NC(=O)C/N=C/c1ccco1 | 0.0 |
| NC(=O)C/N=C\c1ccco1 | 1.1 |

C7H15NS (±0.19 kcal/mol)

| isomer | enthalpy above the lowest of these (kcal/mol) |
| --- | --- |
| CC/C=C\N(C)CSC | 4.4 |
| CC/C=C/N(C)CSC | 0.0 |